**Enthalpies of isomers, computed (isolated molecules, 298.15 K)**

C12H11F3O (±0.3 kcal/mol):

{"isomer": "CC(=O)c1cccc(/C=C\\CC(F)(F)F)c1", "delta_h_relative_to_the_lowest_isomer_listed_kcal_per_mol": 1.3}
{"isomer": "CC(=O)c1cccc(/C=C/CC(F)(F)F)c1", "delta_h_relative_to_the_lowest_isomer_listed_kcal_per_mol": 0.0}

C9H18O4S (±0.2 kcal/mol):

{"isomer": "CC(C)(C)[C@@H]1CO[C@@H](OS(C)(=O)=O)C1", "delta_h_relative_to_the_lowest_isomer_listed_kcal_per_mol": 0.0}
{"isomer": "CC(C)(C)[C@@H]1CO[C@H](OS(C)(=O)=O)C1", "delta_h_relative_to_the_lowest_isomer_listed_kcal_per_mol": 0.3}

C9H14O4 (±0.6 kcal/mol):

{"isomer": "CO[C@@H]1C[C@@H](OC(C)=O)CCC1=O", "delta_h_relative_to_the_lowest_isomer_listed_kcal_per_mol": 24.0}
{"isomer": "CC(=O)O[C@@H]1COC(=O)[C@@H]1C(C)C", "delta_h_relative_to_the_lowest_isomer_listed_kcal_per_mol": 6.1}
{"isomer": "C=C[C@@H]1[C@@H](O)C[C@@]2(OC)COO[C@@H]12", "delta_h_relative_to_the_lowest_isomer_listed_kcal_per_mol": 113.6}
{"isomer": "CC(=O)CC(=O)/C=C\\[C@@H](O)CCO", "delta_h_relative_to_the_lowest_isomer_listed_kcal_per_mol": 43.2}
{"isomer": "C=C[C@@H](CO)OC/C=C\\CC(=O)O", "delta_h_relative_to_the_lowest_isomer_listed_kcal_per_mol": 51.7}
{"isomer": "CC(=O)O[C@@H]1C[C@@H](C(C)C)C(=O)O1", "delta_h_relative_to_the_lowest_isomer_listed_kcal_per_mol": 1.3}
{"isomer": "C=CCCC(=O)OC(=O)CCCO", "delta_h_relative_to_the_lowest_isomer_listed_kcal_per_mol": 28.8}
{"isomer": "C=C[C@@H](COC)O/C=C\\OC(C)=O", "delta_h_relative_to_the_lowest_isomer_listed_kcal_per_mol": 71.4}
{"isomer": "CC(C)(C)[C@@H]1COC(=O)[C@H]1C(=O)O", "delta_h_relative_to_the_lowest_isomer_listed_kcal_per_mol": 0.0}
{"isomer": "C=C[C@@H](CCO)OC(=O)CC(C)=O", "delta_h_relative_to_the_lowest_isomer_listed_kcal_per_mol": 34.3}
{"isomer": "C[C@@H](CC(=O)O)OC(=O)CC1CC1", "delta_h_relative_to_the_lowest_isomer_listed_kcal_per_mol": 19.9}
{"isomer": "CC#CCC(OC)(OC)C(=O)OC", "delta_h_relative_to_the_lowest_isomer_listed_kcal_per_mol": 78.9}